Computed positions (Å) and forces (kcal/mol/Å, ±0.2), distorted molecules. Atoms in the order of the SMILES, hydrogens last

O=C=C(CCl)CB(O)O:

Energy above the relaxed shape: 131.9 kcal/mol

Positions:
O1 -2.176 -2.038 -0.799
C2 -1.649 -1.133 -0.785
C3 -0.700 -0.059 -0.425
C4 -1.731 1.222 -0.031
Cl5 -1.215 1.563 1.713
C6 0.478 -0.056 -0.862
B7 1.511 -0.521 0.471
O8 2.743 -0.874 0.060
O9 1.271 -0.520 1.753
H10 -2.594 1.171 -0.289
H11 -1.223 2.165 -0.636
H12 0.847 -0.757 -1.637
H13 0.950 0.823 -1.141
H14 3.365 -0.882 0.863
H15 0.237 -0.186 1.970

Forces:
O1 -203.9 -330.9 -7.7
C2 264.8 386.5 30.3
C3 -425.3 -30.8 57.8
C4 375.0 34.4 14.9
Cl5 -27.5 4.7 -10.8
C6 304.2 -52.7 -25.4
B7 -4.1 14.7 -78.1
O8 57.1 -1.2 34.2
O9 -116.3 30.8 66.0
H10 -244.3 -25.4 -44.6
H11 -33.5 -51.3 36.2
H12 -17.8 2.7 7.5
H13 10.9 51.1 -16.0
H14 -30.7 -5.6 -42.8
H15 91.3 -27.1 -21.3

CC(C)C(=O)C(=O)S:

Energy above the relaxed shape: 36.8 kcal/mol

Positions:
C1 -0.490 -1.610 -0.061
C2 0.526 -0.379 0.183
C3 1.700 -0.482 -0.910
C4 -0.280 0.899 -0.009
O5 -0.258 1.517 -0.906
C6 -1.152 1.233 1.159
O7 -1.031 0.680 2.301
S8 -2.103 2.680 1.055
H9 0.031 -2.479 -0.003
H10 -0.881 -1.431 -1.098
H11 -1.273 -1.568 0.650
H12 0.923 -0.510 1.106
H13 2.387 0.276 -0.778
H14 1.301 -0.381 -1.872
H15 2.167 -1.442 -0.703
H16 -1.672 3.003 -0.208

Forces:
C1 -1.4 102.0 -37.8
C2 -15.1 -28.9 -98.3
C3 -52.3 -28.8 61.3
C4 18.6 -205.5 241.5
O5 7.0 184.8 -267.6
C6 -2.0 -9.3 121.9
O7 -9.1 23.6 -85.7
S8 -2.8 9.7 -20.8
H9 32.5 -58.6 2.4
H10 2.8 -13.2 21.1
H11 -18.6 -2.3 14.3
H12 23.4 1.2 66.6
H13 35.1 36.7 9.6
H14 -12.6 -6.1 -32.7
H15 2.6 -0.2 -11.3
H16 -8.0 -5.2 15.5

COC(=O)/C(O)=C/C(=O)CS:

Energy above the relaxed shape: 17.2 kcal/mol

Positions:
C1 -1.127 0.822 3.762
O2 -1.248 0.824 2.349
C3 -0.371 0.143 1.671
O4 0.492 -0.640 2.243
C5 -0.495 0.223 0.146
O6 -1.503 0.937 -0.245
C7 0.318 -0.482 -0.577
C8 0.208 -0.397 -2.077
O9 -0.687 0.268 -2.586
C10 1.175 -1.196 -2.915
S11 2.709 -0.231 -3.001
H12 -1.325 -0.282 4.083
H13 -0.119 1.071 4.067
H14 -1.876 1.495 4.190
H15 -1.487 0.934 -1.200
H16 1.126 -1.098 -0.175
H17 0.734 -1.279 -3.893
H18 1.418 -2.112 -2.469
H19 2.207 0.901 -3.510

Forces:
C1 -10.2 -62.5 21.5
O2 -12.1 29.1 -15.2
C3 81.0 -89.2 41.5
O4 -71.4 73.4 -54.8
C5 -21.3 8.6 92.8
O6 -24.1 26.7 11.9
C7 62.5 -39.4 -81.3
C8 -8.3 -14.6 40.5
O9 3.1 3.3 -11.8
C10 -14.9 51.7 -9.6
S11 11.1 -2.2 1.4
H12 7.5 47.2 -4.2
H13 1.8 3.1 -0.5
H14 5.5 -4.4 -10.0
H15 -1.9 -0.6 -30.1
H16 -11.7 10.8 4.2
H17 0.2 -8.7 -7.9
H18 7.7 -29.5 11.6
H19 -4.6 -3.0 -0.1

CS[C@H]1C[C@@H]1CN:

Energy above the relaxed shape: 3.8 kcal/mol

Positions:
C1 2.000 1.283 -1.165
S2 2.262 0.596 0.501
C3 0.858 -0.514 0.570
C4 0.169 -0.626 1.932
C5 -0.504 0.086 0.816
C6 -1.687 -0.575 0.093
N7 -1.774 0.000 -1.297
H8 1.019 1.756 -1.214
H9 2.756 1.986 -1.357
H10 2.064 0.482 -1.923
H11 0.895 -1.429 -0.033
H12 -0.184 -1.616 2.178
H13 0.574 -0.062 2.724
H14 -0.538 1.183 0.866
H15 -2.611 -0.310 0.626
H16 -1.611 -1.639 0.139
H17 -2.557 -0.429 -1.734
H18 -0.961 -0.271 -1.812

Forces:
C1 -23.2 -32.5 2.9
S2 -6.8 -7.1 -8.8
C3 1.7 5.9 8.7
C4 0.1 -18.1 -25.2
C5 -16.9 -0.9 -17.2
C6 6.3 50.3 -2.6
N7 0.3 -4.7 42.3
H8 1.3 -0.1 -0.5
H9 22.4 21.6 -3.5
H10 -1.1 7.8 8.3
H11 2.5 9.6 5.3
H12 -1.1 0.4 3.0
H13 8.2 11.7 16.9
H14 -0.8 -13.4 -1.3
H15 3.7 0.3 -5.5
H16 6.7 -20.8 -2.7
H17 -14.7 -5.7 -13.7
H18 11.3 -4.4 -6.6

CC(=O)Nc1cc(N)n[nH]1:

Energy above the relaxed shape: 26.2 kcal/mol

Positions:
C1 -2.641 0.614 2.134
C2 -1.542 0.903 1.147
O3 -1.273 2.036 0.786
N4 -0.860 -0.189 0.691
C5 0.203 -0.148 -0.207
C6 0.950 -1.189 -0.717
C7 1.877 -0.544 -1.566
N8 2.826 -1.153 -2.384
N9 1.719 0.771 -1.576
N10 0.673 0.992 -0.737
H11 -2.839 -0.448 2.259
H12 -2.361 1.041 3.095
H13 -3.545 1.114 1.796
H14 -1.130 -1.097 1.020
H15 0.831 -2.241 -0.528
H16 3.464 -2.126 -1.785
H17 3.478 -0.475 -2.749
H18 0.320 1.912 -0.541

Forces:
C1 -0.3 -0.3 0.3
C2 -0.2 0.7 -0.3
O3 0.1 -0.6 0.3
N4 0.6 0.9 -0.5
C5 -0.3 -1.1 0.0
C6 -1.0 0.3 0.1
C7 3.8 -5.5 6.1
N8 46.9 -92.3 44.5
N9 1.7 1.0 0.6
N10 -0.3 1.0 -1.1
H11 0.2 0.3 0.0
H12 -0.1 -0.1 -0.4
H13 0.1 0.0 0.1
H14 -0.2 -0.7 0.3
H15 0.5 0.1 0.1
H16 -58.2 98.9 -53.8
H17 6.6 -2.4 4.2
H18 0.0 -0.2 -0.4

C=C[C@H](CN)OC(=O)CS(C)(=O)=O:

Energy above the relaxed shape: 12.3 kcal/mol

Positions:
C1 -2.018 2.134 0.460
C2 -1.125 1.697 -0.466
C3 0.338 1.638 -0.242
C4 1.148 2.453 -1.169
N5 2.557 2.395 -0.838
O6 0.818 0.288 -0.308
C7 0.544 -0.540 0.595
O8 0.063 -0.237 1.655
C9 0.903 -1.967 0.293
S10 -0.538 -2.903 -0.157
C11 -1.455 -3.049 1.350
O12 -0.078 -4.221 -0.552
O13 -1.278 -2.134 -1.082
H14 -1.690 2.395 1.415
H15 -3.047 2.159 0.196
H16 -1.478 1.436 -1.463
H17 0.578 1.958 0.812
H18 0.827 3.530 -1.078
H19 0.890 2.118 -2.182
H20 2.904 1.447 -1.090
H21 3.115 3.017 -1.406
H22 1.518 -2.023 -0.623
H23 1.405 -2.500 1.092
H24 -0.897 -3.589 2.025
H25 -1.651 -2.030 1.689
H26 -2.373 -3.580 1.066

Forces:
C1 31.6 -25.5 -54.2
C2 -30.4 13.4 8.5
C3 2.0 12.3 75.5
C4 -2.3 35.9 -24.4
N5 15.9 -35.7 -5.7
O6 26.5 28.0 -95.3
C7 -10.1 -39.5 69.2
O8 -15.1 -0.3 22.7
C9 13.0 -3.1 -29.4
S10 18.0 -47.8 8.2
C11 -29.7 30.1 -42.7
O12 -5.8 22.3 11.0
O13 -18.6 21.6 -18.9
H14 6.5 9.0 32.0
H15 -14.6 3.8 1.2
H16 1.6 -2.3 3.7
H17 -9.1 -2.4 -21.7
H18 2.2 -26.8 -1.3
H19 4.8 3.6 -3.4
H20 -6.7 21.7 10.1
H21 -5.0 5.0 -1.4
H22 -5.6 -1.7 9.3
H23 -0.2 5.8 5.9
H24 27.4 -27.5 35.6
H25 -2.3 -5.2 2.0
H26 6.1 5.2 3.5

N[C@H](CCC(=O)O)Cc1ccccc1:

Energy above the relaxed shape: 98.6 kcal/mol

Positions:
N1 1.647 -0.370 0.394
C2 0.188 -0.404 0.697
C3 0.243 -0.969 2.077
C4 0.941 -0.133 3.142
C5 0.314 1.176 3.515
O6 -0.780 1.501 3.262
O7 1.085 1.865 4.368
C8 -0.663 -1.063 -0.200
C9 -0.627 -0.392 -1.488
C10 -1.376 0.853 -1.731
C11 -1.437 1.256 -3.159
C12 -0.554 0.745 -4.166
C13 -0.040 -0.482 -3.864
C14 0.037 -0.901 -2.630
H15 1.749 0.126 -0.654
H16 2.029 -1.281 0.100
H17 0.043 0.559 0.759
H18 -0.731 -1.093 2.420
H19 0.433 -2.015 2.069
H20 1.057 -0.643 4.076
H21 2.083 0.090 2.867
H22 0.585 2.631 4.482
H23 -1.651 -1.117 0.163
H24 -0.489 -2.076 -0.282
H25 -1.952 1.277 -0.918
H26 -1.801 2.346 -3.135
H27 -0.654 1.113 -5.127
H28 0.439 -1.013 -4.689
H29 0.407 -2.155 -2.308

Forces:
N1 24.7 29.1 -121.7
C2 125.1 -66.9 68.1
C3 -22.6 13.7 27.8
C4 81.4 9.1 -30.6
C5 49.3 -53.9 15.2
O6 -70.0 29.6 -26.7
O7 34.3 -32.4 -11.5
C8 -39.3 -5.9 -37.6
C9 -37.8 68.8 -71.3
C10 35.6 -73.8 -62.7
C11 32.8 73.9 76.2
C12 -80.0 8.0 70.6
C13 44.1 10.3 -99.5
C14 2.8 -149.8 144.1
H15 -6.9 -27.9 78.7
H16 -12.2 0.2 14.2
H17 -39.3 118.3 8.4
H18 -54.4 10.3 16.3
H19 36.8 -20.3 -2.7
H20 -4.3 -14.0 13.9
H21 -57.1 -9.5 7.3
H22 -25.2 53.4 18.7
H23 -34.6 15.1 13.3
H24 27.8 -53.8 -10.0
H25 -2.0 7.5 -8.1
H26 0.8 -41.1 -25.4
H27 5.0 16.2 -39.9
H28 -0.7 -3.4 9.9
H29 -14.3 89.3 -35.0

O=C(Cl)/C=C\[C@H](O)c1ccco1:

Energy above the relaxed shape: 29.4 kcal/mol

Positions:
O1 -0.292 -2.615 -0.274
C2 -1.129 -2.479 0.482
Cl3 -2.425 -3.713 0.659
C4 -1.597 -1.370 1.301
C5 -0.634 -0.271 1.503
C6 0.712 -0.118 0.929
O7 1.584 0.460 1.934
C8 0.662 0.557 -0.338
C9 0.902 0.270 -1.587
C10 0.635 1.382 -2.407
C11 0.324 2.400 -1.473
O12 0.285 1.908 -0.233
H13 -2.559 -1.363 1.783
H14 -0.960 0.514 2.174
H15 1.162 -1.134 0.844
H16 1.440 1.417 1.804
H17 1.150 -0.760 -1.948
H18 0.753 1.470 -3.495
H19 0.160 3.377 -1.607

Forces:
O1 98.2 -10.5 -69.3
C2 -123.4 14.2 64.9
Cl3 -6.2 -25.4 -1.5
C4 110.1 100.1 14.0
C5 -101.1 -73.1 3.4
C6 34.0 -61.4 43.4
O7 -19.2 29.7 -24.5
C8 -7.3 58.5 39.8
C9 12.6 -78.2 -70.6
C10 -3.0 57.8 21.8
C11 19.2 -104.9 -49.8
O12 9.3 -18.4 7.9
H13 2.6 -3.0 -0.9
H14 -1.0 3.3 -0.8
H15 -10.6 15.9 -13.8
H16 9.6 -11.2 11.1
H17 -3.5 28.9 11.1
H18 -3.2 0.3 19.8
H19 -17.0 77.5 -6.0